Bond strengths of NCc1nc(C=O)co1, computed (isolated molecules, 298.15 K, ±2 kJ/mol):

| bond | radicals formed | bond dissociation enthalpy (kJ/mol) |
| --- | --- | --- |
| C-H | NCc1nc(C=O)[c]o1 + [H] (hydrogen atom) | 510.2 |
| C-C | [CH2]N + O=Cc1co[c]n1 | 443.6 |
| C-C | NCc1n[c]co1 + [CH]=O (formyl radical) | 437.0 |
| N-H | [NH]Cc1nc(C=O)co1 + [H] (hydrogen atom) | 424.0 |
| C-H | NCc1nc([C]=O)co1 + [H] (hydrogen atom) | 386.2 |
| C-H | N[CH]c1nc(C=O)co1 + [H] (hydrogen atom) | 330.3 |
| C-N | [NH2] (amino radical) + [CH2]c1nc(C=O)co1 | 310.1 |